Calculated reaction enthalpies from bond strengths (gas phase, 298.15 K, bond dissociation enthalpies in kJ/mol, machine-learned potential, ±3 kJ/mol)

N#Cc1ccc(CC(=O)OP(=O)(O)O)cc1 + OO (hydrogen peroxide) → O=P(O)(O)O (phosphoric acid) + N#Cc1ccc(CC(=O)OO)cc1: ΔH -36.5 kJ/mol
  broken: P-O in N#Cc1ccc(CC(=O)OP(=O)(O)O)cc1 462.4, O-O in OO (hydrogen peroxide) 209.5
  formed: P-O in O=P(O)(O)O (phosphoric acid) 516.0, O-O in N#Cc1ccc(CC(=O)OO)cc1 192.4

Cc1ccc(C(C)(N)C#N)cc1 + CCl (chloromethane) → CC (ethane) + CC(N)(C#N)c1ccc(Cl)cc1: ΔH 1.0 kJ/mol
  broken: C-C in Cc1ccc(C(C)(N)C#N)cc1 433.8, C-Cl in CCl (chloromethane) 349.7
  formed: C-C in CC (ethane) 376.5, C-Cl in CC(N)(C#N)c1ccc(Cl)cc1 406.0